**Tautomers, computed (gas phase, 298.15 K, from a machine-learned potential, ±0.7 kcal/mol)**

{"tautomer_a": "N=C(O)C(CO)c1nnon1", "tautomer_b": "NC(=O)C(CO)c1nnon1", "delta_h_a_to_b_kcal_per_mol": -14.3, "delta_g_a_to_b_kcal_per_mol": -15.1, "b_at_equilibrium": ">99"}
{"tautomer_a": "NC(O)=C(CO)c1nnon1", "tautomer_b": "NC(=O)C(CO)c1nnon1", "delta_h_a_to_b_kcal_per_mol": -10.7, "delta_g_a_to_b_kcal_per_mol": -11.4, "b_at_equilibrium": ">99"}
{"tautomer_a": "N=C(O)C(CO)=C1N=NON1", "tautomer_b": "NC(=O)C(CO)c1nnon1", "delta_h_a_to_b_kcal_per_mol": -38.4, "delta_g_a_to_b_kcal_per_mol": -39.0, "b_at_equilibrium": ">99"}
{"tautomer_a": "NC(=O)C(CO)=C1N=NON1", "tautomer_b": "NC(=O)C(CO)c1nnon1", "delta_h_a_to_b_kcal_per_mol": -23.2, "delta_g_a_to_b_kcal_per_mol": -23.8, "b_at_equilibrium": ">99"}
{"tautomer_a": "N=C(O)C(Cc1cnnnc1)c1nnns1", "tautomer_b": "NC(=O)C(Cc1cnnnc1)c1nnns1", "delta_h_a_to_b_kcal_per_mol": -13.8, "delta_g_a_to_b_kcal_per_mol": -14.3, "b_at_equilibrium": ">99"}
{"tautomer_a": "N=C(O)C(Cc1cnnnc1)=C1NN=NS1", "tautomer_b": "NC(=O)C(Cc1cnnnc1)c1nnns1", "delta_h_a_to_b_kcal_per_mol": -19.4, "delta_g_a_to_b_kcal_per_mol": -20.4, "b_at_equilibrium": ">99"}
{"tautomer_a": "NC(=O)C(Cc1cnnnc1)=C1NN=NS1", "tautomer_b": "NC(=O)C(Cc1cnnnc1)c1nnns1", "delta_h_a_to_b_kcal_per_mol": -6.1, "delta_g_a_to_b_kcal_per_mol": -6.9, "b_at_equilibrium": ">99"}
{"tautomer_a": "N=C(O)C(Cc1cnnnc1)=C1N=NNS1", "tautomer_b": "NC(=O)C(Cc1cnnnc1)c1nnns1", "delta_h_a_to_b_kcal_per_mol": -31.0, "delta_g_a_to_b_kcal_per_mol": -31.8, "b_at_equilibrium": ">99"}
{"tautomer_a": "N=C(O)C(F)(F)C1=NNC(=CCO)N=C1C=O", "tautomer_b": "NC(=O)C(F)(F)c1nnc(CCO)nc1C=O", "delta_h_a_to_b_kcal_per_mol": -27.3, "delta_g_a_to_b_kcal_per_mol": -26.8, "b_at_equilibrium": ">99"}
{"tautomer_a": "N=C(O)C(F)(F)C1=C(C=O)NC(=CCO)N=N1", "tautomer_b": "NC(=O)C(F)(F)c1nnc(CCO)nc1C=O", "delta_h_a_to_b_kcal_per_mol": -31.4, "delta_g_a_to_b_kcal_per_mol": -31.0, "b_at_equilibrium": ">99"}
{"tautomer_a": "NC(=O)C(F)(F)C1=C(C=O)NC(=CCO)N=N1", "tautomer_b": "NC(=O)C(F)(F)c1nnc(CCO)nc1C=O", "delta_h_a_to_b_kcal_per_mol": -17.4, "delta_g_a_to_b_kcal_per_mol": -16.7, "b_at_equilibrium": ">99"}
{"tautomer_a": "NC(=O)C(F)(F)C1=NNC(=CCO)N=C1C=O", "tautomer_b": "NC(=O)C(F)(F)c1nnc(CCO)nc1C=O", "delta_h_a_to_b_kcal_per_mol": -11.8, "delta_g_a_to_b_kcal_per_mol": -11.8, "b_at_equilibrium": ">99"}
{"tautomer_a": "N=C(O)C(F)(F)c1nnn[nH]1", "tautomer_b": "NC(=O)C(F)(F)c1nnn[nH]1", "delta_h_a_to_b_kcal_per_mol": -14.3, "delta_g_a_to_b_kcal_per_mol": -14.2, "b_at_equilibrium": ">99"}
{"tautomer_a": "NC(=O)C(F)(F)c1nn[nH]n1", "tautomer_b": "NC(=O)C(F)(F)c1nnn[nH]1", "delta_h_a_to_b_kcal_per_mol": -1.1, "delta_g_a_to_b_kcal_per_mol": -0.7, "b_at_equilibrium": 78}
{"tautomer_a": "N=C(O)C(F)(F)c1nn[nH]n1", "tautomer_b": "NC(=O)C(F)(F)c1nnn[nH]1", "delta_h_a_to_b_kcal_per_mol": -13.3, "delta_g_a_to_b_kcal_per_mol": -13.2, "b_at_equilibrium": ">99"}
{"tautomer_a": "N=C(O)C(F)(F)c1noc2c(C=O)cnnc12", "tautomer_b": "NC(=O)C(F)(F)c1noc2c(C=O)cnnc12", "delta_h_a_to_b_kcal_per_mol": -12.9, "delta_g_a_to_b_kcal_per_mol": -13.2, "b_at_equilibrium": ">99"}